**Torsional energies (calculated, isolated molecules, the rest relaxed at each angle, atoms numbered as in the SMILES, hydrogens last, ±0.4 kJ/mol)**

COC1=CCCC1

C1-O2-C3-C4 angle (degrees): torsional energy (kJ/mol)
- 0: 0.0
- 15: 2.1
- 30: 8.0
- 45: 15.8
- 60: 22.3
- 75: 25.2
- 90: 24.6
- 105: 22.5
- 120: 20.3
- 135: 18.2
- 150: 17.0
- 165: 17.2
- 180: 18.4
- 195: 17.2
- 210: 17.0
- 225: 18.2
- 240: 20.3
- 255: 22.5
- 270: 24.6
- 285: 25.2
- 300: 22.3
- 315: 15.8
- 330: 8.0
- 345: 2.1

C=C(C)c1ccncn1

C1-C2-C4-C5 angle (degrees): torsional energy (kJ/mol)
- 0: 1.5
- 15: 1.2
- 30: 1.4
- 45: 3.5
- 60: 7.8
- 75: 13.0
- 90: 17.0
- 105: 17.3
- 120: 13.8
- 135: 8.8
- 150: 4.1
- 165: 1.0
- 180: 0.0
- 195: 1.0
- 210: 4.1
- 225: 8.8
- 240: 13.8
- 255: 17.3
- 270: 17.0
- 285: 13.0
- 300: 7.8
- 315: 3.5
- 330: 1.4
- 345: 1.2

C[S@@](=O)C=S

C1-S2-C4-S5 angle (degrees): torsional energy (kJ/mol)
- 0: 8.6
- 15: 4.9
- 30: 2.2
- 45: 0.5
- 60: 0.0
- 75: 0.5
- 90: 1.9
- 105: 4.1
- 120: 7.2
- 135: 10.8
- 150: 14.8
- 165: 18.2
- 180: 19.1
- 195: 14.7
- 210: 7.8
- 225: 2.7
- 240: 0.9
- 255: 2.7
- 270: 7.4
- 285: 13.1
- 300: 17.4
- 315: 18.6
- 330: 16.8
- 345: 13.0